**Reaction thermochemistry (calculated, gas phase, 298.15 K, ±0.03 eV)**

reaction	reaction enthalpy (eV)	ΔG (eV)
CC(=O)N1CC(N(C)C)C(Cl)C1=O + hydrogen chloride (Cl) -> CC(=O)N1CC(N(C)C)CC1=O + chlorine (ClCl)	1.092	1.061
CN(C)C1CC(=O)N(C(=O)CCl)C1 + hydrogen chloride (Cl) -> CC(=O)N1CC(N(C)C)CC1=O + chlorine (ClCl)	1.017	0.981
ethane (CC) + CN(C)C1CC(=O)N(C=O)C1 -> CC(=O)N1CC(N(C)C)CC1=O + methane (C)	-0.372	-0.331